Bonds broken and formed, computed (isolated molecules, 298.15 K, bond dissociation enthalpies in kJ/mol, machine-learned potential, ±3 kJ/mol)

CN(C)CC(=O)Nc1cccc([N+](=O)[O-])c1 + C (methane) → Cc1cccc([N+](=O)[O-])c1 + CN(C)CC(N)=O: ΔH 2.7 kJ/mol
  broken: C-N in CN(C)CC(=O)Nc1cccc([N+](=O)[O-])c1 484.7, C-H in C (methane) 438.0
  formed: C-C in Cc1cccc([N+](=O)[O-])c1 436.6, N-H in CN(C)CC(N)=O 483.4

CN(C)c1cccc(NC(=O)CC#N)c1 + O (water) → N#CCC(=O)O + CN(C)c1cccc(N)c1: ΔH 27.7 kJ/mol
  broken: C-N in CN(C)c1cccc(NC(=O)CC#N)c1 368.9, O-H in O (water) 496.4
  formed: C-O in N#CCC(=O)O 458.5, N-H in CN(C)c1cccc(N)c1 379.1